Geometry and vibrations, computed (gas phase, Å, at the energy minimum):

**O=C(c1nnn(C(=O)OC2CC2)c1F)[C@H]1C[C@H]2CCC[C@@H]2O1, C14H16FN3O4**

Frequencies (harmonic, cm-1): 18, 20, 36, 43, 45, 61, 76, 100, 115, 119, 160, 189, 212, 238, 258, 285, 286, 329, 342, 383, 400, 428, 445, 494, 527, 575, 616, 623, 667, 686, 701, 723, 753, 759, 765, 776, 801, 823, 841, 848, 868, 888, 907, 929, 966, 970, 981, 997, 1004, 1017, 1049, 1059, 1080, 1082, 1101, 1123, 1124, 1127, 1154, 1172, 1178, 1183, 1192, 1198, 1239, 1243, 1259, 1263, 1270, 1282, 1286, 1301, 1312, 1317, 1330, 1353, 1362, 1382, 1394, 1407, 1423, 1428, 1463, 1493, 1502, 1503, 1507, 1515, 1522, 1656, 1766, 1846, 2971, 3019, 3047, 3053, 3064, 3073, 3085, 3104, 3118, 3131, 3136, 3158, 3162, 3214, 3250, 3262
Zero-point energy: 786 kJ/mol
Entropy at 298.15 K (vibrations below 60 cm^-1 counted as 60): 610.1 J/(mol K)
Rotational constants (GHz): 0.963, 0.102, 0.097

38
C14H16FN3O4
O -1.73 -1.51 -1.21
C -1.29 -0.72 -0.40
C 0.01 -0.96 0.26
N 0.57 -0.11 1.18
N 1.70 -0.56 1.59
N 1.92 -1.75 0.94
C 3.07 -2.57 1.18
O 3.17 -3.66 0.72
O 3.92 -1.92 1.94
C 5.06 -2.68 2.32
C 4.98 -3.41 3.62
C 5.80 -2.14 3.49
C 0.88 -2.01 0.12
F 0.83 -3.07 -0.63
C -1.97 0.58 -0.03
C -1.26 1.77 -0.76
C -2.46 2.50 -1.33
C -2.56 3.29 -2.61
C -4.08 3.15 -2.96
C -4.65 2.00 -2.08
C -3.37 1.33 -1.62
O -3.34 0.56 -0.43
H 5.58 -3.12 1.48
H 5.49 -4.36 3.69
H 4.05 -3.33 4.16
H 5.39 -1.25 3.94
H 6.87 -2.21 3.48
H -1.94 0.70 1.06
H -0.61 1.40 -1.56
H -0.64 2.34 -0.06
H -2.94 3.06 -0.52
H -2.25 4.33 -2.52
H -1.94 2.84 -3.39
H -4.61 4.08 -2.77
H -4.21 2.93 -4.02
H -5.32 1.34 -2.62
H -5.18 2.40 -1.21
H -2.95 0.74 -2.44

**CC(=O)CC(=O)CC(=O)CC(=O)O, C8H10O5**

Frequencies (harmonic, cm-1): 24, 33, 61, 71, 83, 102, 130, 160, 185, 222, 286, 346, 387, 412, 458, 473, 495, 542, 558, 606, 641, 660, 703, 803, 811, 867, 910, 924, 951, 973, 1003, 1051, 1112, 1157, 1175, 1197, 1213, 1258, 1270, 1297, 1304, 1371, 1398, 1408, 1436, 1451, 1465, 1475, 1483, 1759, 1773, 1785, 1801, 3045, 3054, 3059, 3069, 3105, 3119, 3144, 3160, 3170, 3760
Zero-point energy: 462 kJ/mol
Entropy at 298.15 K (vibrations below 60 cm^-1 counted as 60): 495.2 J/(mol K)
Rotational constants (GHz): 1.054, 0.625, 0.487

23
C8H10O5
C -2.85 -0.13 -0.50
C -1.86 0.97 -0.70
O -1.49 1.33 -1.80
C -1.31 1.63 0.56
C -0.00 0.98 0.98
O 0.08 0.35 2.01
C 1.18 1.21 0.07
C 2.36 0.30 0.32
O 3.48 0.74 0.40
C 2.14 -1.20 0.50
C 1.12 -1.81 -0.41
O 0.05 -1.33 -0.71
O 1.52 -3.01 -0.87
H -2.46 -0.85 0.22
H -3.07 -0.62 -1.44
H -3.77 0.29 -0.07
H -2.01 1.54 1.39
H -1.11 2.67 0.32
H 0.84 1.10 -0.97
H 1.52 2.24 0.19
H 1.76 -1.33 1.51
H 3.10 -1.70 0.41
H 0.80 -3.35 -1.42

**C=CCBCC(=O)OC, C6H11BO2**

Frequencies (harmonic, cm-1): 23, 50, 78, 123, 135, 157, 203, 250, 295, 382, 421, 426, 579, 612, 678, 755, 805, 859, 896, 935, 943, 948, 981, 1027, 1057, 1084, 1140, 1174, 1184, 1192, 1211, 1231, 1279, 1325, 1332, 1438, 1445, 1480, 1485, 1496, 1508, 1666, 1783, 2608, 3011, 3063, 3071, 3125, 3138, 3143, 3143, 3162, 3178, 3238
Zero-point energy: 430 kJ/mol
Entropy at 298.15 K (vibrations below 60 cm^-1 counted as 60): 427.5 J/(mol K)
Rotational constants (GHz): 2.382, 1.168, 0.962

20
C6H11BO2
C -1.83 -0.08 1.10
C -1.92 -1.10 0.25
C -0.75 -1.96 -0.16
B -0.36 -1.20 -1.46
C 0.82 -0.15 -1.55
C 1.30 0.39 -0.24
O 1.83 -0.24 0.63
O 1.05 1.71 -0.14
C 1.47 2.30 1.10
H -0.90 0.15 1.60
H -2.69 0.54 1.33
H -2.87 -1.30 -0.24
H 0.02 -1.96 0.61
H -1.09 -2.98 -0.35
H -1.00 -1.37 -2.45
H 0.60 0.65 -2.25
H 1.63 -0.75 -1.97
H 1.20 3.34 1.03
H 0.95 1.83 1.93
H 2.54 2.17 1.24

**CC(=O)N[C@H]1CCC[C@@H](Cl)O1, C7H12ClNO2**

Frequencies (harmonic, cm-1): 30, 39, 74, 91, 137, 210, 214, 285, 313, 358, 372, 393, 471, 494, 522, 549, 632, 665, 807, 860, 880, 928, 938, 976, 998, 1014, 1061, 1065, 1109, 1135, 1150, 1191, 1204, 1228, 1268, 1281, 1302, 1343, 1354, 1378, 1381, 1400, 1409, 1429, 1480, 1481, 1488, 1493, 1504, 1547, 1742, 3012, 3033, 3035, 3049, 3058, 3060, 3101, 3114, 3117, 3147, 3149, 3655
Zero-point energy: 504 kJ/mol
Entropy at 298.15 K (vibrations below 60 cm^-1 counted as 60): 448.6 J/(mol K)
Rotational constants (GHz): 1.858, 0.486, 0.408

23
C7H12ClNO2
C -2.42 1.62 2.50
C -1.71 1.39 1.19
O -1.83 2.15 0.24
N -0.91 0.30 1.13
C -0.25 -0.07 -0.09
C 1.06 0.65 -0.32
C 1.74 0.10 -1.57
C 1.86 -1.42 -1.46
C 0.51 -2.01 -1.15
Cl 0.62 -3.76 -0.89
O -0.04 -1.47 0.03
H -2.15 2.60 2.88
H -3.49 1.62 2.31
H -2.19 0.86 3.24
H -0.86 -0.35 1.89
H -0.93 0.14 -0.93
H 0.86 1.72 -0.41
H 1.69 0.49 0.56
H 2.71 0.55 -1.71
H 1.13 0.35 -2.44
H 2.24 -1.86 -2.38
H 2.54 -1.69 -0.65
H -0.19 -1.87 -1.98

**c1cc(Cc2cnccn2)ccn1, C10H9N3**

Frequencies (harmonic, cm-1): 18, 36, 68, 174, 239, 273, 360, 384, 411, 462, 490, 572, 625, 664, 678, 753, 778, 806, 836, 859, 890, 892, 932, 959, 982, 993, 1006, 1008, 1036, 1077, 1093, 1104, 1146, 1196, 1214, 1232, 1245, 1262, 1268, 1332, 1342, 1376, 1437, 1448, 1482, 1509, 1531, 1580, 1611, 1625, 1646, 3060, 3113, 3169, 3172, 3174, 3180, 3189, 3197, 3201
Zero-point energy: 457 kJ/mol
Entropy at 298.15 K (vibrations below 60 cm^-1 counted as 60): 418.7 J/(mol K)
Rotational constants (GHz): 2.019, 0.456, 0.426

22
C10H9N3
C 1.07 1.76 2.21
C 0.71 0.56 1.61
C -0.58 0.41 1.11
C -1.02 -0.87 0.45
C -0.22 -1.16 -0.80
C -0.69 -0.78 -2.06
N 0.01 -0.99 -3.17
C 1.18 -1.60 -3.02
C 1.65 -1.98 -1.77
N 0.95 -1.77 -0.65
C -1.45 1.49 1.25
C -1.00 2.64 1.88
N 0.24 2.80 2.36
H 2.07 1.89 2.60
H 1.43 -0.24 1.52
H -0.88 -1.71 1.13
H -2.08 -0.81 0.20
H -1.65 -0.29 -2.16
H 1.76 -1.78 -3.91
H 2.61 -2.48 -1.66
H -2.47 1.43 0.89
H -1.66 3.49 2.00

**C=CC(C=C)C[C@H](C=C)c1ccc(C#N)cc1, C16H17N**

Frequencies (harmonic, cm-1): 26, 33, 43, 67, 81, 89, 99, 125, 146, 167, 206, 236, 260, 280, 313, 354, 390, 409, 422, 443, 500, 513, 542, 553, 590, 626, 653, 658, 710, 725, 758, 810, 855, 856, 869, 937, 940, 941, 945, 966, 977, 991, 997, 1015, 1022, 1022, 1036, 1041, 1093, 1097, 1120, 1139, 1160, 1199, 1222, 1231, 1237, 1266, 1299, 1308, 1318, 1324, 1326, 1334, 1344, 1373, 1394, 1447, 1453, 1457, 1466, 1490, 1547, 1611, 1659, 1687, 1688, 1695, 2280, 3022, 3025, 3046, 3078, 3127, 3133, 3137, 3143, 3146, 3154, 3184, 3188, 3207, 3208, 3234, 3237, 3241
Zero-point energy: 742 kJ/mol
Entropy at 298.15 K (vibrations below 60 cm^-1 counted as 60): 556.5 J/(mol K)
Rotational constants (GHz): 0.608, 0.299, 0.254

34
C16H17N
C 1.43 -2.79 -0.28
C 1.94 -1.86 0.52
C 1.12 -0.90 1.33
C 1.43 -1.05 2.79
C 0.52 -1.34 3.73
C 1.40 0.55 0.90
C 1.05 0.84 -0.56
C 1.47 2.24 -0.92
C 0.73 3.19 -1.50
C -0.41 0.57 -0.86
C -1.42 1.13 -0.09
C -2.76 0.88 -0.36
C -3.09 0.04 -1.43
C -4.47 -0.23 -1.72
N -5.59 -0.45 -1.95
C -2.09 -0.52 -2.22
C -0.76 -0.26 -1.93
H 2.07 -3.46 -0.84
H 0.36 -2.91 -0.40
H 3.02 -1.77 0.62
H 0.06 -1.12 1.17
H 2.46 -0.90 3.08
H -0.52 -1.50 3.47
H 0.79 -1.43 4.77
H 0.85 1.23 1.56
H 2.46 0.77 1.05
H 1.64 0.16 -1.18
H 2.51 2.47 -0.68
H 1.14 4.16 -1.72
H -0.31 3.01 -1.77
H -1.17 1.79 0.74
H -3.54 1.31 0.24
H -2.36 -1.17 -3.04
H 0.02 -0.70 -2.53